# Calculated geometry (gas phase, Å, at the energy minimum)

26
C8H12O6
C -1.6949 0.7587 1.3268
H 0.1342 1.3862 -2.9175
H -1.4480 -2.8623 1.8349
C -1.1045 -1.2703 2.7426
O 0.7310 2.6177 -1.3837
H 1.6811 2.5841 -1.2087
H -1.6361 1.5891 -1.1928
C -0.5556 0.5658 0.3572
H -2.2249 0.3840 3.3771
H -2.5931 0.3058 0.9048
H 3.2024 -1.4624 -2.5108
C 1.5784 0.4183 -1.7299
C -0.8443 0.8459 -1.1004
H 2.6970 -1.7690 -0.8369
C 0.3797 1.3407 -1.8507
O -1.6691 -1.9316 1.7049
H 1.9871 -2.7271 -2.1687
H -1.8878 1.8335 1.3813
O 1.2786 -0.8442 -2.0254
O 2.6817 0.8232 -1.4636
H -0.5140 0.6981 3.1387
C -1.3827 0.2092 2.7059
C 2.3737 -1.7587 -1.8743
O 0.5342 0.1850 0.7233
O -0.4927 -1.8353 3.6071
H -1.2113 -0.0842 -1.5412

Structure: COC(=O)[C@H](O)CC(=O)CCC(=O)O